Calculated positions (Å) and forces (eV/Å, ±0.009), a distorted molecule. Atoms in the order of the SMILES, hydrogens last

COC[C@H]1C(=O)NC(=O)[C@H]1C(F)(F)F

Energy above the relaxed shape: 3.238 eV

Positions:
C1 -1.533 -1.788 1.449
O2 -0.914 -0.531 0.922
C3 -1.149 -0.546 -0.452
C4 -0.382 0.677 -1.003
C5 -0.864 1.902 -0.213
O6 -2.042 2.368 -0.200
N7 0.209 2.216 0.690
C8 1.412 1.310 0.477
O9 2.369 1.334 1.214
C10 1.177 0.514 -0.777
C11 1.842 -0.632 -0.800
F12 3.267 -0.583 -0.872
F13 1.651 -1.562 0.030
F14 1.407 -1.309 -2.158
H15 -2.611 -1.888 1.256
H16 -0.933 -2.693 0.987
H17 -1.167 -1.760 2.631
H18 -0.809 -1.531 -0.997
H19 -2.241 -0.301 -0.754
H20 -0.629 0.915 -1.999
H21 0.171 2.736 1.569
H22 1.657 1.235 -1.560

Forces:
C1 3.798 -0.295 2.217
O2 -1.668 -2.545 0.207
C3 -0.800 0.486 -2.394
C4 0.466 -0.842 0.868
C5 -1.635 0.836 2.683
O6 4.358 -1.438 -0.357
N7 1.019 -1.959 -1.729
C8 -1.218 2.420 2.431
O9 -1.163 -0.222 -0.982
C10 -3.341 9.437 -0.835
C11 5.753 -8.041 -5.137
F12 -2.923 0.876 -0.383
F13 -1.189 -1.169 1.972
F14 1.153 1.590 2.654
H15 0.472 0.386 0.233
H16 -1.347 1.705 0.716
H17 -1.600 -0.183 -3.067
H18 -0.575 1.775 1.127
H19 1.361 -0.800 0.801
H20 -0.092 -0.415 -1.414
H21 -0.236 -0.111 -0.669
H22 -0.592 -1.491 1.056